# Conformers, calculated (gas phase, atoms numbered as in the SMILES, hydrogens last, ±0.1 kcal/mol)

## O/C(=C\CCl)C1CC1

conformer	shape	energy above the lowest (kcal/mol)
1	H9-O1-C2-C3 21°; C2-C3-C4-Cl5 -66°; O1-C2-C6-C7 -158°	0.00
2	H9-O1-C2-C3 165°; C2-C3-C4-Cl5 -117°; O1-C2-C6-C7 79°	0.27
3	H9-O1-C2-C3 18°; C2-C3-C4-Cl5 -64°; O1-C2-C6-C7 92°	0.44
4	H9-O1-C2-C3 -169°; C2-C3-C4-Cl5 -105°; O1-C2-C6-C7 -148°	0.63
5	H9-O1-C2-C3 -169°; C2-C3-C4-Cl5 112°; O1-C2-C6-C7 39°	1.56

## C1CC[C@H]2CS[C@H]3NCN[C@H]3[C@@H]2CC1

conformer	shape	energy above the lowest (kcal/mol)
1	C3 on C4 equatorial; N8 on C7 axial; N10 on C11 equatorial; C13 on C12 equatorial	0.00
2	differs in other angles	0.05
3	differs in other angles	1.46
4	differs in other angles	1.89
5	differs in other angles	3.94